## Calculated electron affinities of radicals (isolated molecules, 298.15 K, ±2 kJ/mol)

{"radical": "CCCC([O])(C#N)CC", "anion": "CCCC([O-])(C#N)CC", "electron_affinity_kj_per_mol": 281}